# Proton affinities (calculated, gas phase, 298.15 K, ±0.5 kcal/mol)

## C1CC2SCSCC2N1

ion formed: atom | proton affinity (kcal/mol)
C1CC2SCSCC2[NH2+]1: N | 226.1
C1CC2SC[SH+]CC2N1: S | 206.5
C1CC2[SH+]CSCC2N1: S | 202.4

## C1CC2c3n[nH]nc3CC12

C1CC2c3[nH+][nH]nc3CC12: N | 208.5
C1CC2c3n[nH][nH+]c3CC12: N | 208.2

## C1CCC(CCCC2CCOCC2)CC1

C1CCC(CCCC2CC[OH+]CC2)CC1: O | 199.1